Relaxed molecules, calculated positions (Å). Atoms in the order of the SMILES, hydrogens last

atom  x (Å)   y (Å)   z (Å)
C1    -1.591  1.864   -0.397
O2    -0.525  1.240   0.337
C3    -0.330  -0.033  0.037
O4    -0.958  -0.680  -0.762
C5    0.790   -0.661  0.872
O6    1.001   -0.325  2.007
C7    1.554   -1.759  0.173
Cl8   2.442   -1.014  -1.179
H9    -1.407  1.776   -1.464
H10   -1.586  2.900   -0.085
H11   -2.536  1.387   -0.153
H12   0.879   -2.498  -0.247
H13   2.267   -2.200  0.858

Bonds of each atom but hydrogen, with their lengths:
C1: O2 1.437, H9 1.086, H10 1.082, H11 1.086
O2: C1 1.437, C3 1.322
C3: O2 1.322, O4 1.205, C5 1.532
O4: C3 1.205
C5: C3 1.532, O6 1.202, C7 1.509
O6: C5 1.202
C7: C5 1.509, Cl8 1.781, H12 1.085, H13 1.083
Cl8: C7 1.781

Double bonds: C3=O4, C5=O6

SMILES: COC(=O)C(=O)CCl

atom  x (Å)   y (Å)   z (Å)
C1    2.554   0.883   1.233
C2    1.596   0.625   0.078
C3    0.186   0.564   0.514
C4    -0.705  0.616   1.456
C5    -1.238  0.363   0.070
C6    -1.736  -0.996  -0.367
C7    -1.511  -1.229  -1.857
H8    2.477   0.093   1.978
H9    3.584   0.927   0.884
H10   2.318   1.827   1.721
H11   1.844   -0.313  -0.425
H12   1.689   1.404   -0.683
H13   -0.956  0.745   2.493
H14   -1.728  1.189   -0.447
H15   -1.219  -1.763  0.214
H16   -2.801  -1.090  -0.139
H17   -2.018  -0.464  -2.446
H18   -0.449  -1.181  -2.097
H19   -1.887  -2.200  -2.175

Bonds of each atom but hydrogen, with their lengths:
C1: C2 1.523, H8 1.089, H9 1.088, H10 1.089
C2: C1 1.523, C3 1.477, H11 1.093, H12 1.093
C3: C2 1.477, C4 1.298, C5 1.505
C4: C3 1.298, C5 1.506, H13 1.075
C5: C3 1.505, C4 1.506, C6 1.512, H14 1.091
C6: C5 1.512, C7 1.525, H15 1.092, H16 1.093
C7: C6 1.525, H17 1.091, H18 1.090, H19 1.089

Double bond: C3=C4

SMILES: CCC1=C[C@@H]1CC

atom  x (Å)   y (Å)   z (Å)
C1    2.228   0.216   0.204
S2    1.984   -1.159  -0.870
O3    3.072   -2.068  -0.685
O4    1.647   -0.684  -2.179
C5    0.501   -2.019  -0.257
C6    0.582   -2.172  1.191
N7    0.636   -2.261  2.342
C8    -0.827  -1.411  -0.741
C9    -1.099  -0.008  -0.264
C10   -1.516  0.235   1.046
C11   -1.726  1.537   1.487
C12   -1.535  2.608   0.621
C13   -1.136  2.372   -0.690
C14   -0.919  1.071   -1.130
H15   1.361   0.870   0.170
H16   2.421   -0.149  1.209
H17   3.106   0.719   -0.195
H18   0.636   -3.005  -0.709
H19   -1.621  -2.080  -0.405
H20   -0.804  -1.435  -1.827
H21   -1.669  -0.593  1.724
H22   -2.044  1.711   2.505
H23   -1.700  3.619   0.965
H24   -0.991  3.200   -1.370
H25   -0.587  0.888   -2.143

Bonds of each atom but hydrogen, with their lengths:
C1: S2 1.762, H15 1.087, H16 1.087, H17 1.088
S2: C1 1.762, O3 1.430, O4 1.433, C5 1.821
O3: S2 1.430
O4: S2 1.433
C5: S2 1.821, C6 1.458, C8 1.539, H18 1.093
C6: C5 1.458, N7 1.156
N7: C6 1.156
C8: C5 1.539, C9 1.507, H19 1.091, H20 1.087
C9: C8 1.507, C10 1.396, C14 1.395
C10: C9 1.396, C11 1.391, H21 1.081
C11: C10 1.391, C12 1.390, H22 1.081
C12: C11 1.390, C13 1.391, H23 1.081
C13: C12 1.391, C14 1.390, H24 1.081
C14: C9 1.395, C13 1.390, H25 1.082

Double bonds: S2=O3, S2=O4
Triple bond: C6#N7
Aromatic bonds: C9:C10, C9:C14, C10:C11, C11:C12, C12:C13, C13:C14

SMILES: CS(=O)(=O)[C@@H](C#N)Cc1ccccc1

atom  x (Å)   y (Å)   z (Å)
C1    2.195   0.154   3.149
C2    1.146   0.466   2.375
C3    0.917   -0.191  1.099
C4    -0.059  0.008   0.185
C5    -0.127  -1.059  -0.864
O6    -1.180  -1.619  -1.115
C7    1.128   -1.451  -1.562
C8    0.961   -1.981  -2.970
C9    1.303   -2.923  -1.874
C10   -1.134  1.094   0.217
C11   -2.140  0.807   1.336
C12   -1.901  1.166   -1.110
C13   -0.482  2.470   0.412
H14   2.351   0.634   4.105
H15   2.918   -0.589  2.839
H16   0.440   1.203   2.727
H17   1.613   -1.001  0.898
H18   2.012   -0.871  -1.350
H19   -0.055  -2.001  -3.336
H20   1.727   -1.715  -3.681
H21   0.514   -3.567  -1.516
H22   2.306   -3.316  -1.823
H23   -1.666  0.792   2.316
H24   -2.616  -0.159  1.173
H25   -2.915  1.576   1.344
H26   -2.501  0.279   -1.281
H27   -2.556  2.037   -1.087
H28   -1.217  1.286   -1.953
H29   0.077   2.555   1.338
H30   -1.259  3.236   0.416
H31   0.200   2.685   -0.410

Bonds of each atom but hydrogen, with their lengths:
C1: C2 1.340, H14 1.081, H15 1.082
C2: C1 1.340, C3 1.453, H16 1.080
C3: C2 1.453, C4 1.352, H17 1.087
C4: C3 1.352, C5 1.498, C10 1.528
C5: C4 1.498, O6 1.219, C7 1.489
O6: C5 1.219
C7: C5 1.489, C8 1.514, C9 1.515, H18 1.078
C8: C7 1.514, C9 1.485, H19 1.080, H20 1.078
C9: C7 1.515, C8 1.485, H21 1.080, H22 1.078
C10: C4 1.528, C11 1.532, C12 1.534, C13 1.535
C11: C10 1.532, H23 1.089, H24 1.089, H25 1.092
C12: C10 1.534, H26 1.084, H27 1.090, H28 1.092
C13: C10 1.535, H29 1.085, H30 1.091, H31 1.090

Double bonds: C1=C2, C3=C4, C5=O6

SMILES: C=C/C=C(/C(=O)C1CC1)C(C)(C)C